Bond lengths and angles, calculated (gas phase, atoms numbered as in the SMILES, hydrogens last):

C=Cc1cc(OC(C)=O)no1

bond: length (Å)
C1=C2: 1.336
C2-C3: 1.449
C3:C4: 1.360
C4:C5: 1.417
C5-O6: 1.362
O6-C7: 1.370
C7-C8: 1.495
C7=O9: 1.196
C5:N10: 1.306
N10:O11: 1.388
O11:C3: 1.347
C1-H12: 1.080
C1-H13: 1.079
C2-H14: 1.081
C4-H15: 1.071
C8-H16: 1.083
C8-H17: 1.087
C8-H18: 1.088

angle: value (degrees)
C1-C2-C3: 123.8
C2-C3-C4: 131.7
C2-C3-O11: 118.3
C4-C3-O11: 110.0
C3-C4-C5: 102.6
C4-C5-O6: 130.6
C4-C5-N10: 113.3
O6-C5-N10: 116.0
C5-O6-C7: 119.2
O6-C7-C8: 109.4
O6-C7-O9: 123.8
C8-C7-O9: 126.8
C5-N10-O11: 104.7
N10-O11-C3: 109.4

NC(=O)N1C[C@H](c2ccccc2)CC1=O

bond: length (Å)
N1-C2: 1.346
C2=O3: 1.214
C2-N4: 1.411
N4-C5: 1.461
C5-C6: 1.535
C6-C7: 1.504
C7:C8: 1.397
C8:C9: 1.389
C9:C10: 1.392
C10:C11: 1.389
C11:C12: 1.392
C6-C13: 1.531
C13-C14: 1.512
C14=O15: 1.216
C14-N4: 1.379
C12:C7: 1.393
N1-H16: 1.009
N1-H17: 1.001
C5-H18: 1.091
C5-H19: 1.086
C6-H20: 1.092
C8-H21: 1.083
C9-H22: 1.081
C10-H23: 1.081
C11-H24: 1.081
C12-H25: 1.082
C13-H26: 1.092
C13-H27: 1.086

angle: value (degrees)
N1-C2-O3: 125.5
N1-C2-N4: 114.8
O3-C2-N4: 119.7
C2-N4-C5: 119.1
C2-N4-C14: 127.6
C5-N4-C14: 112.9
N4-C5-C6: 103.0
C5-C6-C7: 114.2
C5-C6-C13: 102.8
C7-C6-C13: 115.6
C6-C7-C8: 121.2
C6-C7-C12: 120.2
C8-C7-C12: 118.6
C7-C8-C9: 120.7